Conformers (calculated, gas phase, atoms numbered as in the SMILES, hydrogens last, ±0.4 kJ/mol)

CC(=O)N[C@H]1CCN[C@H](C=O)[C@H]1Br

| conformer | shape | energy above the lowest (kJ/mol) |
| --- | --- | --- |
| 1 | C1-C2-N4-C5 -173°; C2-N4-C5-C6 78°; N8-C9-C10-O11 -146°; N4 on C5 equatorial; C10 on C9 axial; Br13 on C12 axial | 0.00 |
| 2 | C1-C2-N4-C5 171°; C2-N4-C5-C6 164°; N8-C9-C10-O11 -143°; N4 on C5 equatorial; C10 on C9 axial; Br13 on C12 axial | 4.19 |
| 3 | C1-C2-N4-C5 173°; C2-N4-C5-C6 166°; N8-C9-C10-O11 -3°; N4 on C5 equatorial; C10 on C9 axial; Br13 on C12 axial | 8.51 |
| 4 | C1-C2-N4-C5 -172°; C2-N4-C5-C6 84°; N8-C9-C10-O11 14°; N4 on C5 equatorial; C10 on C9 axial; Br13 on C12 axial | 9.27 |
| 5 | C1-C2-N4-C5 -15°; C2-N4-C5-C6 150°; N8-C9-C10-O11 -139°; N4 on C5 equatorial; C10 on C9 axial; Br13 on C12 axial | 11.10 |

CC(=O)N[C@H]1CCN[C@H](C=O)[C@@H]1Br

| conformer | shape | energy above the lowest (kJ/mol) |
| --- | --- | --- |
| 1 | C1-C2-N4-C5 172°; C2-N4-C5-C6 78°; N8-C9-C10-O11 21°; N4 on C5 equatorial; C10 on C9 axial; Br13 on C12 equatorial | 0.00 |
| 2 | C1-C2-N4-C5 -174°; C2-N4-C5-C6 -67°; N8-C9-C10-O11 -104°; N4 on C5 equatorial; C10 on C9 axial; Br13 on C12 equatorial | 0.50 |
| 3 | C1-C2-N4-C5 -178°; C2-N4-C5-C6 162°; N8-C9-C10-O11 158°; N4 on C5 axial; C10 on C9 equatorial; Br13 on C12 axial | 5.27 |
| 4 | C1-C2-N4-C5 170°; C2-N4-C5-C6 74°; N8-C9-C10-O11 -113°; N4 on C5 equatorial; C10 on C9 axial; Br13 on C12 equatorial | 6.02 |

CN(c1ccncn1)c1cccc2c1[C@H]([Si](C)(C)CCO)CS2

| conformer | shape | energy above the lowest (kJ/mol) |
| --- | --- | --- |
| 1 | C1-N2-C3-C4 162°; C1-N2-C9-C10 -44°; C14-C15-Si16-C17 -178°; C15-Si16-C19-C20 -98°; Si16-C19-C20-O21 56° | 0.00 |
| 2 | C1-N2-C3-C4 162°; C1-N2-C9-C10 -45°; C14-C15-Si16-C17 59°; C15-Si16-C19-C20 73°; Si16-C19-C20-O21 179° | 5.25 |
| 3 | C1-N2-C3-C4 162°; C1-N2-C9-C10 -46°; C14-C15-Si16-C17 62°; C15-Si16-C19-C20 -89°; Si16-C19-C20-O21 177° | 7.68 |
| 4 | C1-N2-C3-C4 162°; C1-N2-C9-C10 -46°; C14-C15-Si16-C17 -55°; C15-Si16-C19-C20 -179°; Si16-C19-C20-O21 -176° | 9.61 |
| 5 | C1-N2-C3-C4 162°; C1-N2-C9-C10 -44°; C14-C15-Si16-C17 -82°; C15-Si16-C19-C20 59°; Si16-C19-C20-O21 -179° | 12.23 |

CC(C)(CS(C)(=O)=O)[C@]1(C)CCCSCN1

| conformer | shape | energy above the lowest (kJ/mol) |
| --- | --- | --- |
| 1 | C1-C2-C4-S5 77°; C2-C4-S5-C6 -169°; C1-C2-C9-C10 69° | 0.00 |
| 2 | C1-C2-C4-S5 178°; C2-C4-S5-C6 169°; C1-C2-C9-C10 163°; hydrogen bond N16-H···O7 2.13 Å | 0.54 |
| 3 | C1-C2-C4-S5 -72°; C2-C4-S5-C6 -84°; C1-C2-C9-C10 51° | 1.88 |
| 4 | C1-C2-C4-S5 77°; C2-C4-S5-C6 -167°; C1-C2-C9-C10 -49° | 3.66 |
| 5 | C1-C2-C4-S5 -70°; C2-C4-S5-C6 51°; C1-C2-C9-C10 -64°; hydrogen bond N16-H···O8 1.99 Å | 4.44 |